A distorted molecule: calculated forces (meV/Å, ±9) and positions (Å); atoms in the order of the SMILES, hydrogens last

# CC(=O)ONC(=S)NC=O

Energy above the relaxed shape: 745 meV

| atom | Fx (meV/Å) | Fy (meV/Å) | Fz (meV/Å) | x (Å) | y (Å) | z (Å) |
| --- | --- | --- | --- | --- | --- | --- |
| C1 | -4021 | -2504 | -554 | -2.831 | -0.865 | 0.679 |
| C2 | 670 | 2912 | -1276 | -1.694 | -0.205 | 0.153 |
| O3 | 524 | -1071 | 835 | -1.630 | 0.477 | -0.847 |
| O4 | 2791 | 677 | -909 | -0.744 | -0.265 | 1.132 |
| N5 | -1522 | -1461 | 492 | 0.541 | 0.260 | 0.674 |
| C6 | -447 | -822 | 268 | 1.228 | -0.506 | -0.218 |
| S7 | 16 | 1121 | 291 | 0.953 | -2.112 | -0.611 |
| N8 | 774 | 474 | -346 | 2.306 | 0.168 | -0.744 |
| C9 | 3084 | -5735 | -4582 | 2.635 | 1.545 | -0.588 |
| O10 | -2999 | 4505 | 3536 | 2.050 | 2.309 | 0.018 |
| H11 | 180 | 58 | 176 | -3.009 | -0.658 | 1.725 |
| H12 | 1613 | 33 | 712 | -3.798 | -0.658 | 0.101 |
| H13 | 42 | 594 | 262 | -2.688 | -1.963 | 0.570 |
| H14 | -225 | 231 | 27 | 0.584 | 1.265 | 0.602 |
| H15 | -471 | 524 | 592 | 2.877 | -0.398 | -1.386 |
| H16 | -10 | 463 | 476 | 3.500 | 1.710 | -1.264 |